Deprotonation enthalpies, computed (gas phase, 298.15 K, machine-learned potential, ±0.4 kcal/mol)

**O=C(CF)NCS**

ion formed	atom	deprotonation enthalpy (kcal/mol)
O=C(CF)NC[S-]	S	342.0
O=C(CF)[N-]CS	N	348.5
O=C([CH-]F)NCS	C	368.0

**CC(=O)NC(C)C=O**

ion formed	atom	deprotonation enthalpy (kcal/mol)
CC(=O)[N-]C(C)C=O	N	351.4
CC(=O)N[C-](C)C=O	C	353.6
[CH2-]C(=O)NC(C)C=O	C	370.0